Conformers, calculated (isolated molecules, atoms numbered as in the SMILES, hydrogens last, ±0.4 kJ/mol):

**C#CC/C=C\c1cccc(C(C)C)c1**

{"conformer": "1", "shape": "C2-C3-C4-C5 -102°; C4-C5-C6-C7 -141°; C9-C10-C11-C12 -111°", "delta_e_kj_per_mol": 0.0}
{"conformer": "2", "shape": "C2-C3-C4-C5 -104°; C4-C5-C6-C7 -142°; C9-C10-C11-C12 67°", "delta_e_kj_per_mol": 2.3}
{"conformer": "3", "shape": "C2-C3-C4-C5 104°; C4-C5-C6-C7 -40°; C9-C10-C11-C12 63°", "delta_e_kj_per_mol": 3.1}
{"conformer": "4", "shape": "C2-C3-C4-C5 -104°; C4-C5-C6-C7 40°; C9-C10-C11-C12 -114°", "delta_e_kj_per_mol": 3.2}
{"conformer": "5", "shape": "C2-C3-C4-C5 140°; C4-C5-C6-C7 -140°; C9-C10-C11-C12 -112°", "delta_e_kj_per_mol": 4.4}

**CC(C)(CCSC1CCSCC1)c1ncsn1**

{"conformer": "1", "shape": "C1-C2-C4-C5 64°; C2-C4-C5-S6 170°; C4-C5-S6-C7 -92°; C5-S6-C7-C8 -64°; C1-C2-C13-N14 -175°; S6 on C7 equatorial", "delta_e_kj_per_mol": 0.0}
{"conformer": "2", "shape": "C1-C2-C4-C5 177°; C2-C4-C5-S6 -177°; C4-C5-S6-C7 -171°; C5-S6-C7-C8 167°; C1-C2-C13-N14 -60°; S6 on C7 equatorial", "delta_e_kj_per_mol": 5.9}
{"conformer": "3", "shape": "C1-C2-C4-C5 -177°; C2-C4-C5-S6 173°; C4-C5-S6-C7 60°; C5-S6-C7-C8 -179°; C1-C2-C13-N14 62°; S6 on C7 axial", "delta_e_kj_per_mol": 6.6}
{"conformer": "4", "shape": "C1-C2-C4-C5 -62°; C2-C4-C5-S6 -178°; C4-C5-S6-C7 -180°; C5-S6-C7-C8 -66°; C1-C2-C13-N14 180°; S6 on C7 equatorial", "delta_e_kj_per_mol": 7.0}
{"conformer": "5", "shape": "C1-C2-C4-C5 -64°; C2-C4-C5-S6 180°; C4-C5-S6-C7 171°; C5-S6-C7-C8 -168°; C1-C2-C13-N14 -179°; S6 on C7 axial", "delta_e_kj_per_mol": 7.7}

**CS(=O)(=O)[C@H]1CS[C@H](C#CC2CCC2)C1**

{"conformer": "1", "shape": "C1-S2-C5-C6 61°", "delta_e_kj_per_mol": 0.0}
{"conformer": "2", "shape": "C1-S2-C5-C6 61°", "delta_e_kj_per_mol": 0.2}
{"conformer": "3", "shape": "C1-S2-C5-C6 61°", "delta_e_kj_per_mol": 0.5}
{"conformer": "4", "shape": "C1-S2-C5-C6 173°", "delta_e_kj_per_mol": 0.6}
{"conformer": "5", "shape": "C1-S2-C5-C6 174°", "delta_e_kj_per_mol": 0.7}

**CS(=O)(=O)[C@H]1CS[C@@H](C#CC2CCC2)C1**

{"conformer": "1", "shape": "C1-S2-C5-C6 61°", "delta_e_kj_per_mol": 0.0}
{"conformer": "2", "shape": "C1-S2-C5-C6 61°", "delta_e_kj_per_mol": 0.0}
{"conformer": "3", "shape": "C1-S2-C5-C6 61°", "delta_e_kj_per_mol": 0.5}
{"conformer": "4", "shape": "C1-S2-C5-C6 177°", "delta_e_kj_per_mol": 0.8}
{"conformer": "5", "shape": "C1-S2-C5-C6 176°", "delta_e_kj_per_mol": 0.9}

**O=C(CCO)CC(=O)B(O)O**

{"conformer": "1", "shape": "O1-C2-C3-C4 1°; C2-C3-C4-O5 63°; C3-C4-O5-H16 -71°; O1-C2-C6-C7 -70°; C2-C6-C7-O8 -117°; hydrogen bond O5-H···O1 2.26 Å; hydrogen bond O10-H···O1 1.89 Å; hydrogen bond O11-H···O8 2.29 Å", "delta_e_kj_per_mol": 0.0}
{"conformer": "2", "shape": "O1-C2-C3-C4 7°; C2-C3-C4-O5 -64°; C3-C4-O5-H16 66°; O1-C2-C6-C7 -92°; C2-C6-C7-O8 -77°; hydrogen bond O5-H···O1 2.17 Å", "delta_e_kj_per_mol": 3.9}
{"conformer": "3", "shape": "O1-C2-C3-C4 1°; C2-C3-C4-O5 -179°; C3-C4-O5-H16 -180°; O1-C2-C6-C7 -67°; C2-C6-C7-O8 -117°; hydrogen bond O10-H···O1 1.86 Å; hydrogen bond O11-H···O8 2.29 Å", "delta_e_kj_per_mol": 7.3}
{"conformer": "4", "shape": "O1-C2-C3-C4 -66°; C2-C3-C4-O5 -59°; C3-C4-O5-H16 103°; O1-C2-C6-C7 103°; C2-C6-C7-O8 -93°; hydrogen bond O11-H···O8 2.29 Å", "delta_e_kj_per_mol": 10.4}
{"conformer": "5", "shape": "O1-C2-C3-C4 -88°; C2-C3-C4-O5 -62°; C3-C4-O5-H16 -79°; O1-C2-C6-C7 -69°; C2-C6-C7-O8 -116°; hydrogen bond O10-H···O1 1.87 Å", "delta_e_kj_per_mol": 12.4}

**C=C(C)COCCC(=O)O**

{"conformer": "1", "shape": "C1-C2-C4-O5 -125°; C2-C4-O5-C6 67°; C4-O5-C6-C7 170°; O5-C6-C7-C8 -69°; C6-C7-C8-O9 -35°", "delta_e_kj_per_mol": 0.0}
{"conformer": "2", "shape": "C1-C2-C4-O5 -126°; C2-C4-O5-C6 68°; C4-O5-C6-C7 178°; O5-C6-C7-C8 -179°; C6-C7-C8-O9 7°", "delta_e_kj_per_mol": 1.1}
{"conformer": "3", "shape": "C1-C2-C4-O5 -8°; C2-C4-O5-C6 -80°; C4-O5-C6-C7 -178°; O5-C6-C7-C8 -69°; C6-C7-C8-O9 -30°", "delta_e_kj_per_mol": 1.5}
{"conformer": "4", "shape": "C1-C2-C4-O5 -126°; C2-C4-O5-C6 -175°; C4-O5-C6-C7 -170°; O5-C6-C7-C8 71°; C6-C7-C8-O9 31°", "delta_e_kj_per_mol": 2.7}
{"conformer": "5", "shape": "C1-C2-C4-O5 125°; C2-C4-O5-C6 178°; C4-O5-C6-C7 178°; O5-C6-C7-C8 -179°; C6-C7-C8-O9 0°", "delta_e_kj_per_mol": 2.9}